Computed geometry (isolated molecules, Å, at the energy minimum)

27
C11H14OS
C 0.424 -0.787 2.883
C 1.672 0.957 -3.512
C 0.188 -0.952 -0.863
H -1.493 1.018 0.071
H 2.007 1.857 -4.020
H -1.689 0.276 4.984
H 0.973 -1.290 3.668
C 0.629 -1.156 1.557
C -0.713 0.622 4.641
C -0.960 0.492 0.851
C -0.061 -0.530 0.519
C -0.516 -0.586 -1.942
C -0.475 0.221 3.213
C -0.181 -1.024 -3.321
H 1.393 1.180 -2.485
H -1.855 1.654 2.403
H -1.360 0.087 -1.856
H 1.336 -1.942 1.324
O -0.832 1.400 -4.204
H 0.661 -1.716 -3.353
H 0.043 0.197 5.298
H -0.692 1.705 4.751
H 2.449 0.194 -3.552
H 1.019 -1.638 -0.996
H -1.036 -1.481 -3.821
S 0.229 0.385 -4.411
C -1.161 0.855 2.172

Structure: Cc1ccc(/C=C/C[S@](C)=O)cc1

24
C10H11NO2
H -2.560 0.971 -4.132
C 2.106 -1.448 2.786
C -2.700 1.400 -3.142
H 2.062 -1.080 0.163
H 0.140 -0.521 2.481
H 2.953 -1.778 2.196
C -2.017 0.776 -0.796
C -1.108 0.276 0.121
C 0.142 -0.194 -0.297
H -2.980 1.131 -0.451
H -2.575 2.480 -3.229
C 1.142 -0.737 0.627
C -1.719 0.828 -2.161
C 0.440 -0.145 -1.660
H 1.738 -2.258 3.415
O 3.835 -0.182 3.716
H 1.399 -0.507 -2.005
H -0.222 0.381 -3.628
H -3.725 1.211 -2.828
C 1.024 -0.852 1.954
N 2.642 -0.432 3.757
C -0.476 0.357 -2.576
H -1.376 0.250 1.168
O 1.837 0.071 4.524

Structure: Cc1ccc(/C=C/C[N+](=O)[O-])cc1